# Reaction energies (computed, gas phase, 298.15 K, from a machine-learned potential, ±3 kJ/mol)

reaction: type | ΔH (kJ/mol)
NCC1CCCOCC1 + C (methane) → CC1CCCOCC1 + CN (methylamine): exchange of groups with methane | 21